Computed conformers (gas phase, atoms numbered as in the SMILES, hydrogens last, ±0.4 kJ/mol)

CC(C)(C)[C@H]1CC[C@]23OCOC[C@@H]2C[C@@H](B(O)O)C[C@@H]3N1:

conformer	shape	ΔE (kJ/mol)
1	C1-C2-C5-C6 170°; C14-C15-B16-O17 -35°; C15-B16-O17-H44 3°; C15-B16-O18-H45 177°; C2 on C5 equatorial; O9 on C8 axial; C13 on C8 equatorial; C19 on C20 axial; C7 on C8 axial; C20 on C8 equatorial; C14 on C13 equatorial; C7 on C8 axial; O9 on C8 equatorial; C12 on C13 equatorial; B16 on C15 axial; N21 on C20 equatorial	0.0
2	C1-C2-C5-C6 170°; C14-C15-B16-O17 151°; C15-B16-O17-H44 177°; C15-B16-O18-H45 -178°; C2 on C5 equatorial; O9 on C8 axial; C13 on C8 equatorial; C19 on C20 axial; C7 on C8 axial; C20 on C8 equatorial; C14 on C13 equatorial; C7 on C8 axial; O9 on C8 equatorial; C12 on C13 equatorial; B16 on C15 axial; N21 on C20 equatorial	7.6
3	C1-C2-C5-C6 -180°; C14-C15-B16-O17 -30°; C15-B16-O17-H44 4°; C15-B16-O18-H45 177°; C2 on C5 equatorial; O9 on C8 axial; C13 on C8 equatorial; C19 on C20 axial; C7 on C8 axial; C20 on C8 equatorial; C14 on C13 equatorial; C7 on C8 axial; O9 on C8 equatorial; C12 on C13 equatorial; B16 on C15 axial; N21 on C20 equatorial	8.5
4	C1-C2-C5-C6 -69°; C14-C15-B16-O17 -23°; C15-B16-O17-H44 -177°; C15-B16-O18-H45 177°	20.2

CC(C)(C)[C@H]1CC[C@@]23OCOC[C@H]2C[C@H](B(O)O)C[C@@H]3N1:

conformer	shape	ΔE (kJ/mol)
1	C1-C2-C5-C6 -179°; C14-C15-B16-O17 26°; C15-B16-O17-H44 178°; C15-B16-O18-H45 4°	0.0
2	C1-C2-C5-C6 -179°; C14-C15-B16-O17 -72°; C15-B16-O17-H44 178°; C15-B16-O18-H45 3°	4.8
3	C1-C2-C5-C6 -59°; C14-C15-B16-O17 -20°; C15-B16-O17-H44 2°; C15-B16-O18-H45 -3°	13.4
4	C1-C2-C5-C6 -180°; C14-C15-B16-O17 106°; C15-B16-O17-H44 -177°; C15-B16-O18-H45 178°	14.9